**Calculated isomers of C8H8F3N3O2 (gas phase, 298.15 K, ±0.011 eV)**

| isomer | ΔH relative to the lowest isomer listed (eV) |
| --- | --- |
| NNc1cccc(/C(=N/O)OC(F)(F)F)c1 | 0.000 |
| NNc1cccc(/C(=N\O)OC(F)(F)F)c1 | 0.046 |